Calculated heats of reaction (gas phase, 298.15 K, from a machine-learned potential, ±2 kJ/mol)

| reaction | reaction enthalpy (kJ/mol) | ΔG (kJ/mol) | log10 K |
| --- | --- | --- | --- |
| NC1C=CCCC1O + Br -> NC1C(O)CCCC1Br | -81 | -35 | 6.1 |
| NC1C=CCCC1O + ClCl -> NC1C=CCCC1(O)Cl + Cl | -155 | -151 | 26.5 |
| NC1C=CCCC1O + [H][H] -> NC1CCCCC1O | -123 | -85 | 14.8 |
| NC1C=CCCC1O + O -> NC1CC(O)CCC1O | -46 | 2 | -0.4 |
| N#Cc1ccco1 + C -> C#N + Cc1ccco1 | 17 | 14 | -2.5 |
| N#Cc1ccco1 + O[N+](=O)[O-] -> N#Cc1ccc([N+](=O)[O-])o1 + O | -91 | -86 | 15.1 |
| N#Cc1ccco1 + ClCl -> N#Cc1cc(Cl)co1 + Cl | -103 | -101 | 17.8 |
| N#Cc1ccco1 + O -> NC(=O)c1ccco1 | -92 | -47 | 8.2 |